Distorted molecules: calculated positions (Å), displacements from the relaxed shape (Å), forces (eV/Å, ±0.009) and work on the way back, half of force times distance (eV); atoms in the order of the SMILES, hydrogens last

**CP(C)CC=O**

Positions:
C1 0.69 1.42 0.87
P2 1.37 -0.25 0.03
C3 0.47 0.10 -1.64
C4 -0.08 -1.30 0.51
C5 -1.57 -0.82 0.40
O6 -2.42 -0.29 1.26
H7 -0.19 1.60 0.81
H8 0.97 1.00 1.83
H9 1.33 2.03 0.53
H10 1.36 0.87 -2.15
H11 -0.63 0.58 -1.45
H12 0.52 -0.75 -2.44
H13 0.13 -1.47 1.64
H14 0.02 -2.40 0.26
H15 -1.88 -1.16 -0.36

Displacements:
C1 -0.10 0.10 -0.02
P2 0.19 -0.04 0.07
C3 0.01 -0.14 0.03
C4 0.04 0.06 -0.13
C5 -0.07 0.03 -0.03
O6 -0.33 -0.16 0.05
H7 0.08 0.02 -0.04
H8 -0.10 -0.19 -0.11
H9 -0.05 -0.10 0.05
H10 0.23 -0.08 0.00
H11 -0.10 -0.11 0.14
H12 0.12 -0.11 -0.13
H13 0.05 -0.01 -0.07
H14 0.01 -0.08 0.11
H15 0.10 -0.04 0.17

Forces:
C1 8.00 -9.15 2.66
P2 -3.62 1.09 -1.82
C3 2.36 1.68 -1.91
C4 0.03 -1.31 4.57
C5 2.05 4.97 13.55
O6 4.76 -2.14 -3.70
H7 -10.80 2.02 -1.12
H8 -0.15 1.05 0.73
H9 4.30 4.97 -1.99
H10 -3.11 -1.39 1.08
H11 2.92 -1.02 -0.89
H12 -0.54 1.28 1.82
H13 -0.54 0.62 -1.09
H14 -0.35 1.42 -0.77
H15 -5.31 -4.08 -11.13

Work:
C1 0.88
P2 0.43
C3 0.13
C4 0.34
C5 0.20
O6 0.71
H7 0.39
H8 0.13
H9 0.41
H10 0.30
H11 0.15
H12 0.22
H13 -0.02
H14 0.10
H15 1.13

Sum of the work: 5.50 eV. Energy above the relaxed shape: 5.19 eV

**C=C[C@H](O/C=C\C(=O)O)C(=O)O**

Positions:
C1 0.51 -3.05 1.06
C2 -0.01 -2.09 1.39
C3 -0.70 -1.12 0.45
O4 -0.01 0.44 0.23
C5 1.15 0.38 -0.66
C6 1.48 1.26 -1.43
C7 0.40 2.84 -1.05
O8 -0.56 2.90 -0.61
O9 1.06 3.62 -1.64
C10 -2.10 -0.55 0.75
O11 -2.86 -1.12 1.19
O12 -2.17 0.69 0.61
H13 0.13 -3.50 0.19
H14 0.83 -4.02 1.84
H15 0.03 -1.60 2.38
H16 -0.74 -1.37 -0.67
H17 1.50 -0.56 -1.07
H18 2.22 1.38 -2.13
H19 0.54 4.54 -1.51
H20 -1.36 1.24 0.46

Displacements:
C1 0.10 0.08 -0.01
C2 -0.03 -0.19 0.00
C3 -0.08 -0.14 0.04
O4 -0.17 0.22 -0.02
C5 0.09 0.13 0.08
C6 0.13 -0.14 -0.07
C7 -0.20 0.20 0.06
O8 -0.13 0.15 -0.13
O9 -0.12 -0.07 0.07
C10 -0.08 -0.02 -0.09
O11 -0.05 0.21 -0.06
O12 0.12 -0.07 -0.09
H13 -0.12 0.03 0.12
H14 -0.05 -0.24 0.05
H15 -0.14 -0.09 0.00
H16 -0.01 0.10 -0.11
H17 -0.06 0.12 -0.10
H18 0.08 -0.05 -0.04
H19 -0.08 0.08 0.00
H20 0.16 -0.02 0.09

Forces:
C1 7.60 -20.80 -2.60
C2 -8.26 19.79 6.52
C3 0.66 2.65 -3.65
O4 3.88 -3.69 -0.81
C5 -3.98 -7.19 4.11
C6 -1.97 9.89 -1.51
C7 13.05 -11.04 -4.62
O8 -17.11 0.76 8.63
O9 4.61 11.06 -4.62
C10 15.63 7.57 -5.55
O11 -15.67 -12.61 8.02
O12 -1.57 6.12 -0.75
H13 0.73 -0.42 -1.75
H14 -0.31 3.39 -2.06
H15 0.11 -0.65 -0.42
H16 0.39 -0.33 1.86
H17 0.00 -1.17 1.53
H18 1.38 -0.06 -1.33
H19 1.61 -2.00 -0.74
H20 -0.78 -1.28 -0.28

Work:
C1 0.44
C2 1.76
C3 0.28
O4 0.73
C5 0.48
C6 0.77
C7 2.55
O8 -0.61
O9 0.83
C10 0.45
O11 1.17
O12 0.27
H13 0.16
H14 0.45
H15 -0.02
H16 0.12
H17 0.15
H18 -0.08
H19 0.14
H20 0.06

Sum of the work: 10.10 eV. Energy above the relaxed shape: 10.68 eV

**CCC(=O)[C@H](O)C(C)C**

Positions:
C1 1.46 2.49 1.64
C2 0.43 1.62 0.94
C3 0.68 0.13 1.02
O4 1.72 -0.30 1.43
C5 -0.43 -0.79 0.56
O6 0.01 -2.14 0.70
C7 -0.87 -0.58 -0.94
C8 -1.91 -1.53 -1.29
C9 0.36 -0.67 -1.87
H10 1.56 2.13 2.71
H11 1.24 3.51 1.59
H12 2.43 2.26 1.21
H13 -0.60 1.82 1.39
H14 0.32 1.91 -0.10
H15 -1.32 -0.64 1.20
H16 0.94 -2.05 1.07
H17 -1.23 0.45 -0.96
H18 -2.27 -1.32 -2.27
H19 -2.79 -1.44 -0.60
H20 -1.59 -2.57 -1.23
H21 1.13 0.00 -1.59
H22 0.07 -0.57 -2.90
H23 0.78 -1.69 -1.77

Displacements:
C1 0.00 0.04 -0.01
C2 0.03 0.00 -0.01
C3 0.01 -0.01 0.00
O4 0.00 0.01 0.00
C5 -0.01 0.03 0.00
O6 0.00 0.00 -0.03
C7 -0.04 -0.01 -0.04
C8 0.04 -0.01 0.00
C9 0.00 0.03 -0.03
H10 0.03 -0.05 0.01
H11 0.02 0.00 0.01
H12 -0.01 -0.01 0.00
H13 0.00 0.02 0.03
H14 -0.01 0.02 0.01
H15 -0.03 0.00 0.00
H16 0.04 0.02 -0.04
H17 -0.01 0.00 -0.01
H18 0.00 0.02 0.04
H19 0.03 -0.03 0.04
H20 0.01 -0.02 -0.01
H21 -0.02 -0.01 0.02
H22 0.02 -0.04 -0.03
H23 0.01 0.02 0.00

Forces:
C1 0.80 -3.01 1.40
C2 -1.76 0.38 1.05
C3 -0.70 1.50 -0.46
O4 0.69 -0.74 0.29
C5 0.03 -1.05 -0.64
O6 1.40 0.50 0.75
C7 2.33 1.34 1.18
C8 -1.90 -0.75 0.56
C9 -1.16 -1.92 0.50
H10 -0.24 0.70 -1.18
H11 -0.36 1.57 -0.09
H12 0.16 0.33 -0.12
H13 1.16 -0.33 -0.57
H14 0.01 -0.03 -0.48
H15 0.17 0.09 -0.07
H16 -1.48 -0.25 -0.56
H17 -0.29 0.08 -0.19
H18 -0.28 -0.07 -0.72
H19 0.50 -0.08 -0.42
H20 0.20 -0.02 -0.04
H21 0.86 0.99 0.11
H22 -0.03 0.36 -0.31
H23 -0.10 0.41 0.02

Work:
C1 0.07
C2 0.03
C3 0.01
O4 0.00
C5 0.02
O6 0.01
C7 0.08
C8 0.03
C9 0.04
H10 0.03
H11 0.00
H12 0.00
H13 0.01
H14 0.00
H15 0.00
H16 0.02
H17 0.00
H18 0.02
H19 0.00
H20 0.00
H21 0.01
H22 0.00
H23 0.00

Sum of the work: 0.38 eV. Energy above the relaxed shape: 0.39 eV